Effects of one substituent, calculated (gas phase, 298.15 K, ±2 kJ/mol):

**Bond dissociation enthalpy**

| substituent | molecule | product | bond dissociation enthalpy (kJ/mol) |
| --- | --- | --- | --- |
| 4-aminophenyl | COCCCCc1ccc(N)cc1 | COCCC[CH]c1ccc(N)cc1 + [H] | 359 |
| phenyl | COCCCCc1ccccc1 | COCCC[CH]c1ccccc1 + [H] | 361 |
| isopropenyl | C=C(C)CCCCOC | C=C(C)[CH]CCCOC + [H] | 364 |
| ethynyl | C#CCCCCOC | C#C[CH]CCCOC + [H] | 372 |
| dimethylamino | COCCCCN(C)C | COCCC[CH]N(C)C + [H] | 384 |
| cyano | COCCCCC#N | COCCC[CH]C#N + [H] | 388 |
| methoxy | COCCCCOC | CO[CH]CCCOC + [H] | 397 |
| trimethylsilyl | COCCCC[Si](C)(C)C | COCCC[CH][Si](C)(C)C + [H] | 403 |
| 2-hydroxyethyl | COCCCCCCO | COCCC[CH]CCO + [H] | 404 |
| chloro | COCCCCCl | COCCC[CH]Cl + [H] | 408 |
| 2-oxopropyl | COCCCCCC(C)=O | COCCC[CH]CC(C)=O + [H] | 410 |
| chloromethyl | COCCCCCCl | COCCC[CH]CCl + [H] | 411 |
| acetoxy | COCCCCOC(C)=O | COCCC[CH]OC(C)=O + [H] | 411 |
| aminomethyl | COCCCCCN | COCCC[CH]CN + [H] | 413 |
| tert-butyl | COCCCCC(C)(C)C | COCCC[CH]C(C)(C)C + [H] | 415 |
| benzyl | COCCCCCc1ccccc1 | COCCC[CH]Cc1ccccc1 + [H] | 415 |
| fluoromethyl | COCCCCCF | COCCC[CH]CF + [H] | 417 |
| H | CCCCOC | [CH2]CCCOC + [H] | 424 |
| trifluoromethyl | COCCCCC(F)(F)F | COCCC[CH]C(F)(F)F + [H] | 426 |

**Proton affinity**

| substituent | molecule | product | proton affinity (kJ/mol) |
| --- | --- | --- | --- |
| cyano | N#CC(O)C(=O)OCC(F)(F)F | N#CC(O)C(=O)[OH+]CC(F)(F)F | 671 |
| fluoro | O=C(OCC(F)(F)F)C(O)F | O=C([OH+]CC(F)(F)F)C(O)F | 688 |
| trifluoromethyl | O=C(OCC(F)(F)F)C(O)C(F)(F)F | O=C([OH+]CC(F)(F)F)C(O)C(F)(F)F | 690 |
| chloro | O=C(OCC(F)(F)F)C(O)Cl | O=C([OH+]CC(F)(F)F)C(O)Cl | 694 |
| bromo | O=C(OCC(F)(F)F)C(O)Br | O=C([OH+]CC(F)(F)F)C(O)Br | 695 |
| mercapto | O=C(OCC(F)(F)F)C(O)S | O=C([OH+]CC(F)(F)F)C(O)S | 715 |
| hydroxy | O=C(OCC(F)(F)F)C(O)O | O=C([OH+]CC(F)(F)F)C(O)O | 715 |
| H | O=C(CO)OCC(F)(F)F | O=C(CO)[OH+]CC(F)(F)F | 721 |
| methoxy | COC(O)C(=O)OCC(F)(F)F | COC(O)C(=O)[OH+]CC(F)(F)F | 722 |
| ethynyl | C#CC(O)C(=O)OCC(F)(F)F | C#CC(O)C(=O)[OH+]CC(F)(F)F | 722 |
| carboxy | O=C(O)C(O)C(=O)OCC(F)(F)F | O=C(O)C(O)C(=O)[OH+]CC(F)(F)F | 726 |
| methylthio | CSC(O)C(=O)OCC(F)(F)F | CSC(O)C(=O)[OH+]CC(F)(F)F | 730 |
| vinyl | C=CC(O)C(=O)OCC(F)(F)F | C=CC(O)C(=O)[OH+]CC(F)(F)F | 733 |
| ethyl | CCC(O)C(=O)OCC(F)(F)F | CCC(O)C(=O)[OH+]CC(F)(F)F | 741 |
| isopropyl | CC(C)C(O)C(=O)OCC(F)(F)F | CC(C)C(O)C(=O)[OH+]CC(F)(F)F | 745 |
| phenyl | O=C(OCC(F)(F)F)C(O)c1ccccc1 | O=C([OH+]CC(F)(F)F)C(O)c1ccccc1 | 748 |
| cyclopropyl | O=C(OCC(F)(F)F)C(O)C1CC1 | O=C([OH+]CC(F)(F)F)C(O)C1CC1 | 749 |
| benzyl | O=C(OCC(F)(F)F)C(O)Cc1ccccc1 | O=C([OH+]CC(F)(F)F)C(O)Cc1ccccc1 | 752 |
| tert-butyl | CC(C)(C)C(O)C(=O)OCC(F)(F)F | CC(C)(C)C(O)C(=O)[OH+]CC(F)(F)F | 754 |

| substituent | molecule | product | proton affinity (kJ/mol) |
| --- | --- | --- | --- |
| H | COC(=O)c1cccc(Cl)c1 | C[OH+]C(=O)c1cccc(Cl)c1 | 740 |
| hydroxy | O=C(OCO)c1cccc(Cl)c1 | O=C([OH+]CO)c1cccc(Cl)c1 | 746 |
| mercapto | O=C(OCS)c1cccc(Cl)c1 | O=C([OH+]CS)c1cccc(Cl)c1 | 747 |
| ethynyl | C#CCOC(=O)c1cccc(Cl)c1 | C#CC[OH+]C(=O)c1cccc(Cl)c1 | 748 |
| methylsulfonyl | CS(=O)(=O)COC(=O)c1cccc(Cl)c1 | CS(=O)(=O)C[OH+]C(=O)c1cccc(Cl)c1 | 750 |
| methyl | CCOC(=O)c1cccc(Cl)c1 | CC[OH+]C(=O)c1cccc(Cl)c1 | 754 |
| vinyl | C=CCOC(=O)c1cccc(Cl)c1 | C=CC[OH+]C(=O)c1cccc(Cl)c1 | 760 |
| ethyl | CCCOC(=O)c1cccc(Cl)c1 | CCC[OH+]C(=O)c1cccc(Cl)c1 | 761 |
| acetoxy | CC(=O)OCOC(=O)c1cccc(Cl)c1 | CC(=O)OC[OH+]C(=O)c1cccc(Cl)c1 | 762 |
| isopropyl | CC(C)COC(=O)c1cccc(Cl)c1 | CC(C)C[OH+]C(=O)c1cccc(Cl)c1 | 764 |
| methylthio | CSCOC(=O)c1cccc(Cl)c1 | CSC[OH+]C(=O)c1cccc(Cl)c1 | 765 |
| tert-butyl | CC(C)(C)COC(=O)c1cccc(Cl)c1 | CC(C)(C)C[OH+]C(=O)c1cccc(Cl)c1 | 767 |
| formyl | O=CCOC(=O)c1cccc(Cl)c1 | O=CC[OH+]C(=O)c1cccc(Cl)c1 | 767 |
| carboxy | O=C(O)COC(=O)c1cccc(Cl)c1 | O=C(O)C[OH+]C(=O)c1cccc(Cl)c1 | 768 |
| cyclopropyl | O=C(OCC1CC1)c1cccc(Cl)c1 | O=C([OH+]CC1CC1)c1cccc(Cl)c1 | 770 |
| phenyl | O=C(OCc1ccccc1)c1cccc(Cl)c1 | O=C([OH+]Cc1ccccc1)c1cccc(Cl)c1 | 772 |
| hydroxymethyl | O=C(OCCO)c1cccc(Cl)c1 | O=C([OH+]CCO)c1cccc(Cl)c1 | 773 |
| benzyl | O=C(OCCc1ccccc1)c1cccc(Cl)c1 | O=C([OH+]CCc1ccccc1)c1cccc(Cl)c1 | 782 |
| methoxycarbonyl | COC(=O)COC(=O)c1cccc(Cl)c1 | COC(=O)C[OH+]C(=O)c1cccc(Cl)c1 | 784 |
| acetyl | CC(=O)COC(=O)c1cccc(Cl)c1 | CC(=O)C[OH+]C(=O)c1cccc(Cl)c1 | 791 |